**Tautomers, calculated (gas phase, 298.15 K, machine-learned potential, ±2 kJ/mol)**

tautomer A             tautomer B               ΔH (A to B) (kJ/mol)  ΔG (A to B) (kJ/mol)
C=Cc1oc(CN)cc1NC(C)=O  CC=C1OC(CN)=CC1=NC(C)=O  32.2                  32.8
C=Cc1oc(CN)cc1NC(C)=O  C=C(O)N=C1C=C(CN)OC1=CC  101.8                 104.8
C=Cc1oc(CN)cc1NC(C)=O  C=Cc1oc(CN)cc1NC(=C)O    104.8                 106.0
C=Cc1oc(CN)cc1NC(C)=O  C=Cc1oc(CN)cc1N=C(C)O    39.1                  42.6
CC(N)C(=O)NCc1ccccc1   CC(N)C(O)=NCc1ccccc1     57.6                  57.5
CC(N)C(=O)NCc1ccccc1   CC(=N)C(O)NCc1ccccc1     83.8                  82.8
CC(N)C(=O)NCc1ccccc1   C=C(N)C(O)NCc1ccccc1     107.2                 108.6
CC(N)C(=O)NCc1ccccc1   CC(N)=C(O)NCc1ccccc1     101.7                 101.5